**Proton affinities of CS(=O)(=O)C1CCCC1c1ccccc1 (computed, gas phase, 298.15 K, from a machine-learned potential, ±0.6 kcal/mol)**

ion formed,atom,proton affinity (kcal/mol)
CS(=O)(=[OH+])C1CCCC1c1ccccc1,O,205.2